**Calculated bond strengths (gas phase, 298.15 K, some bonds left out, from a machine-learned potential, ±0.6 kcal/mol)**

**CC(=O)CC#CCNC(C)=O**

{"bond": "C-C", "radicals_formed": "methyl radical, [CH3] + CC(=O)NCC#CC[C]=O", "bond_dissociation_enthalpy_kcal_per_mol": 85.3}
{"bond": "C-C", "radicals_formed": "acetyl radical, C[C]=O + [CH2]C#CCNC(C)=O", "bond_dissociation_enthalpy_kcal_per_mol": 71.4}
{"bond": "C-C", "radicals_formed": "[CH2]C(C)=O + [C]#CCNC(C)=O", "bond_dissociation_enthalpy_kcal_per_mol": 118.6}
{"bond": "C-C", "radicals_formed": "[C]#CCC(C)=O + [CH2]NC(C)=O", "bond_dissociation_enthalpy_kcal_per_mol": 116.6}
{"bond": "C-N", "radicals_formed": "[CH2]C#CCC(C)=O + CC([NH])=O", "bond_dissociation_enthalpy_kcal_per_mol": 82.2}
{"bond": "C-N", "radicals_formed": "CC(=O)CC#CC[NH] + acetyl radical, C[C]=O", "bond_dissociation_enthalpy_kcal_per_mol": 96.5}
{"bond": "C-C", "radicals_formed": "CC(=O)CC#CCN[C]=O + methyl radical, [CH3]", "bond_dissociation_enthalpy_kcal_per_mol": 88.6}
{"bond": "C-H", "radicals_formed": "[CH2]C(=O)CC#CCNC(C)=O + hydrogen atom, [H]", "bond_dissociation_enthalpy_kcal_per_mol": 96.1}
{"bond": "C-H", "radicals_formed": "CC(=O)[CH]C#CCNC(C)=O + hydrogen atom, [H]", "bond_dissociation_enthalpy_kcal_per_mol": 84.0}
{"bond": "C-H", "radicals_formed": "CC(=O)CC#C[CH]NC(C)=O + hydrogen atom, [H]", "bond_dissociation_enthalpy_kcal_per_mol": 81.9}
{"bond": "N-H", "radicals_formed": "CC(=O)CC#CC[N]C(C)=O + hydrogen atom, [H]", "bond_dissociation_enthalpy_kcal_per_mol": 108.4}
{"bond": "C-H", "radicals_formed": "[CH2]C(=O)NCC#CCC(C)=O + hydrogen atom, [H]", "bond_dissociation_enthalpy_kcal_per_mol": 98.2}

**Clc1ccc(C=CCC2CC2)cc1**

{"bond": "C-Cl", "radicals_formed": "chlorine atom, [Cl] + [c]1ccc(C=CCC2CC2)cc1", "bond_dissociation_enthalpy_kcal_per_mol": 97.3}
{"bond": "C-C", "radicals_formed": "Clc1cc[c]cc1 + [CH]=CCC1CC1", "bond_dissociation_enthalpy_kcal_per_mol": 117.5}
{"bond": "C-C", "radicals_formed": "[CH]=Cc1ccc(Cl)cc1 + [CH2]C1CC1", "bond_dissociation_enthalpy_kcal_per_mol": 98.3}
{"bond": "C-C", "radicals_formed": "[CH2]C=Cc1ccc(Cl)cc1 + [CH]1CC1", "bond_dissociation_enthalpy_kcal_per_mol": 79.5}
{"bond": "C-H", "radicals_formed": "Clc1[c]cc(C=CCC2CC2)cc1 + hydrogen atom, [H]", "bond_dissociation_enthalpy_kcal_per_mol": 114.2}
{"bond": "C-H", "radicals_formed": "Clc1c[c]c(C=CCC2CC2)cc1 + hydrogen atom, [H]", "bond_dissociation_enthalpy_kcal_per_mol": 113.0}
{"bond": "C-H", "radicals_formed": "Clc1ccc([C]=CCC2CC2)cc1 + hydrogen atom, [H]", "bond_dissociation_enthalpy_kcal_per_mol": 103.9}
{"bond": "C-H", "radicals_formed": "Clc1ccc(C=[C]CC2CC2)cc1 + hydrogen atom, [H]", "bond_dissociation_enthalpy_kcal_per_mol": 107.8}
{"bond": "C-H", "radicals_formed": "Clc1ccc(C=C[CH]C2CC2)cc1 + hydrogen atom, [H]", "bond_dissociation_enthalpy_kcal_per_mol": 79.2}
{"bond": "C-H", "radicals_formed": "Clc1ccc(C=CC[C]2CC2)cc1 + hydrogen atom, [H]", "bond_dissociation_enthalpy_kcal_per_mol": 106.8}
{"bond": "C-H", "radicals_formed": "Clc1ccc(C=CCC2[CH]C2)cc1 + hydrogen atom, [H]", "bond_dissociation_enthalpy_kcal_per_mol": 108.9}

**C=CC=C(C#N)C=O**

{"bond": "C-C", "radicals_formed": "vinyl radical, [CH]=C + [CH]=C(C#N)C=O", "bond_dissociation_enthalpy_kcal_per_mol": 121.6}
{"bond": "C-C", "radicals_formed": "C=CC=[C]C=O + [C]#N", "bond_dissociation_enthalpy_kcal_per_mol": 132.2}
{"bond": "C-C", "radicals_formed": "C=CC=[C]C#N + formyl radical, [CH]=O", "bond_dissociation_enthalpy_kcal_per_mol": 91.5}
{"bond": "C-H", "radicals_formed": "[CH]=CC=C(C#N)C=O + hydrogen atom, [H]", "bond_dissociation_enthalpy_kcal_per_mol": 112.2}
{"bond": "C-H", "radicals_formed": "C=[C]C=C(C#N)C=O + hydrogen atom, [H]", "bond_dissociation_enthalpy_kcal_per_mol": 95.7}
{"bond": "C-H", "radicals_formed": "C=C[C]=C(C#N)C=O + hydrogen atom, [H]", "bond_dissociation_enthalpy_kcal_per_mol": 105.8}
{"bond": "C-H", "radicals_formed": "C=CC=C([C]=O)C#N + hydrogen atom, [H]", "bond_dissociation_enthalpy_kcal_per_mol": 91.1}

**FC(F)(F)c1cccnc1-c1ccc(Cl)cc1**

{"bond": "C-F", "radicals_formed": "fluorine atom, [F] + F[C](F)c1cccnc1-c1ccc(Cl)cc1", "bond_dissociation_enthalpy_kcal_per_mol": 118.8}
{"bond": "C-C", "radicals_formed": "F[C](F)F + Clc1ccc(-c2[c]cccn2)cc1", "bond_dissociation_enthalpy_kcal_per_mol": 103.9}
{"bond": "C-C", "radicals_formed": "FC(F)(F)c1[c]nccc1 + Clc1cc[c]cc1", "bond_dissociation_enthalpy_kcal_per_mol": 111.6}
{"bond": "C-Cl", "radicals_formed": "FC(F)(F)c1cccnc1-c1cc[c]cc1 + chlorine atom, [Cl]", "bond_dissociation_enthalpy_kcal_per_mol": 97.1}
{"bond": "C-H", "radicals_formed": "FC(F)(F)c1[c]ccnc1-c1ccc(Cl)cc1 + hydrogen atom, [H]", "bond_dissociation_enthalpy_kcal_per_mol": 113.3}
{"bond": "C-H", "radicals_formed": "FC(F)(F)c1c[c]cnc1-c1ccc(Cl)cc1 + hydrogen atom, [H]", "bond_dissociation_enthalpy_kcal_per_mol": 114.2}
{"bond": "C-H", "radicals_formed": "FC(F)(F)c1cc[c]nc1-c1ccc(Cl)cc1 + hydrogen atom, [H]", "bond_dissociation_enthalpy_kcal_per_mol": 107.5}
{"bond": "C-H", "radicals_formed": "FC(F)(F)c1cccnc1-c1[c]cc(Cl)cc1 + hydrogen atom, [H]", "bond_dissociation_enthalpy_kcal_per_mol": 112.5}
{"bond": "C-H", "radicals_formed": "FC(F)(F)c1cccnc1-c1c[c]c(Cl)cc1 + hydrogen atom, [H]", "bond_dissociation_enthalpy_kcal_per_mol": 114.7}

**O=C(C=CCF)OCc1ccc([N+](=O)[O-])cc1**

{"bond": "C-C", "radicals_formed": "O=[C]OCc1ccc([N+](=O)[O-])cc1 + [CH]=CCF", "bond_dissociation_enthalpy_kcal_per_mol": 107.1}
{"bond": "C-C", "radicals_formed": "[CH]=CC(=O)OCc1ccc([N+](=O)[O-])cc1 + [CH2]F", "bond_dissociation_enthalpy_kcal_per_mol": 104.3}
{"bond": "C-F", "radicals_formed": "[CH2]C=CC(=O)OCc1ccc([N+](=O)[O-])cc1 + fluorine atom, [F]", "bond_dissociation_enthalpy_kcal_per_mol": 95.1}
{"bond": "C-O", "radicals_formed": "O=[C]C=CCF + [O]Cc1ccc([N+](=O)[O-])cc1", "bond_dissociation_enthalpy_kcal_per_mol": 100.0}
{"bond": "C-O", "radicals_formed": "[O]C(=O)C=CCF + [CH2]c1ccc([N+](=O)[O-])cc1", "bond_dissociation_enthalpy_kcal_per_mol": 76.0}
{"bond": "C-C", "radicals_formed": "[CH2]OC(=O)C=CCF + O=[N+]([O-])c1cc[c]cc1", "bond_dissociation_enthalpy_kcal_per_mol": 102.0}
{"bond": "C-H", "radicals_formed": "O=C([C]=CCF)OCc1ccc([N+](=O)[O-])cc1 + hydrogen atom, [H]", "bond_dissociation_enthalpy_kcal_per_mol": 114.0}
{"bond": "C-H", "radicals_formed": "O=C(C=[C]CF)OCc1ccc([N+](=O)[O-])cc1 + hydrogen atom, [H]", "bond_dissociation_enthalpy_kcal_per_mol": 111.6}
{"bond": "C-H", "radicals_formed": "O=C(C=C[CH]F)OCc1ccc([N+](=O)[O-])cc1 + hydrogen atom, [H]", "bond_dissociation_enthalpy_kcal_per_mol": 82.1}
{"bond": "C-H", "radicals_formed": "O=C(C=CCF)O[CH]c1ccc([N+](=O)[O-])cc1 + hydrogen atom, [H]", "bond_dissociation_enthalpy_kcal_per_mol": 85.7}
{"bond": "C-H", "radicals_formed": "O=C(C=CCF)OCc1[c]cc([N+](=O)[O-])cc1 + hydrogen atom, [H]", "bond_dissociation_enthalpy_kcal_per_mol": 113.6}
{"bond": "C-H", "radicals_formed": "O=C(C=CCF)OCc1c[c]c([N+](=O)[O-])cc1 + hydrogen atom, [H]", "bond_dissociation_enthalpy_kcal_per_mol": 115.6}

**N#CCCC(=O)CCO**

{"bond": "C-C", "radicals_formed": "[C]#N + [CH2]CC(=O)CCO", "bond_dissociation_enthalpy_kcal_per_mol": 120.5}
{"bond": "C-C", "radicals_formed": "[CH2]C#N + [CH2]C(=O)CCO", "bond_dissociation_enthalpy_kcal_per_mol": 77.3}
{"bond": "C-C", "radicals_formed": "[CH2]CC#N + O=[C]CCO", "bond_dissociation_enthalpy_kcal_per_mol": 85.8}
{"bond": "C-C", "radicals_formed": "N#CCC[C]=O + [CH2]CO", "bond_dissociation_enthalpy_kcal_per_mol": 87.4}
{"bond": "C-C", "radicals_formed": "[CH2]C(=O)CCC#N + [CH2]O", "bond_dissociation_enthalpy_kcal_per_mol": 82.9}
{"bond": "C-O", "radicals_formed": "[CH2]CC(=O)CCC#N + hydroxyl radical, [OH]", "bond_dissociation_enthalpy_kcal_per_mol": 95.9}
{"bond": "C-H", "radicals_formed": "N#C[CH]CC(=O)CCO + hydrogen atom, [H]", "bond_dissociation_enthalpy_kcal_per_mol": 93.5}
{"bond": "C-H", "radicals_formed": "N#CC[CH]C(=O)CCO + hydrogen atom, [H]", "bond_dissociation_enthalpy_kcal_per_mol": 93.9}
{"bond": "C-H", "radicals_formed": "N#CCCC(=O)[CH]CO + hydrogen atom, [H]", "bond_dissociation_enthalpy_kcal_per_mol": 93.9}
{"bond": "C-H", "radicals_formed": "N#CCCC(=O)C[CH]O + hydrogen atom, [H]", "bond_dissociation_enthalpy_kcal_per_mol": 94.9}
{"bond": "O-H", "radicals_formed": "N#CCCC(=O)CC[O] + hydrogen atom, [H]", "bond_dissociation_enthalpy_kcal_per_mol": 107.7}

**C=CN(C)Cc1ccc(C#N)cc1**

{"bond": "C-N", "radicals_formed": "vinyl radical, [CH]=C + C[N]Cc1ccc(C#N)cc1", "bond_dissociation_enthalpy_kcal_per_mol": 95.8}
{"bond": "C-N", "radicals_formed": "C=C[N]Cc1ccc(C#N)cc1 + methyl radical, [CH3]", "bond_dissociation_enthalpy_kcal_per_mol": 69.6}
{"bond": "C-N", "radicals_formed": "C=C[N]C + [CH2]c1ccc(C#N)cc1", "bond_dissociation_enthalpy_kcal_per_mol": 57.1}
{"bond": "C-C", "radicals_formed": "[CH2]N(C)C=C + N#Cc1cc[c]cc1", "bond_dissociation_enthalpy_kcal_per_mol": 93.8}
{"bond": "C-C", "radicals_formed": "C=CN(C)Cc1cc[c]cc1 + [C]#N", "bond_dissociation_enthalpy_kcal_per_mol": 133.8}
{"bond": "C-H", "radicals_formed": "[CH]=CN(C)Cc1ccc(C#N)cc1 + hydrogen atom, [H]", "bond_dissociation_enthalpy_kcal_per_mol": 114.1}
{"bond": "C-H", "radicals_formed": "C=[C]N(C)Cc1ccc(C#N)cc1 + hydrogen atom, [H]", "bond_dissociation_enthalpy_kcal_per_mol": 106.8}
{"bond": "C-H", "radicals_formed": "[CH2]N(C=C)Cc1ccc(C#N)cc1 + hydrogen atom, [H]", "bond_dissociation_enthalpy_kcal_per_mol": 91.0}
{"bond": "C-H", "radicals_formed": "C=CN(C)[CH]c1ccc(C#N)cc1 + hydrogen atom, [H]", "bond_dissociation_enthalpy_kcal_per_mol": 81.7}
{"bond": "C-H", "radicals_formed": "C=CN(C)Cc1[c]cc(C#N)cc1 + hydrogen atom, [H]", "bond_dissociation_enthalpy_kcal_per_mol": 113.1}
{"bond": "C-H", "radicals_formed": "C=CN(C)Cc1c[c]c(C#N)cc1 + hydrogen atom, [H]", "bond_dissociation_enthalpy_kcal_per_mol": 114.3}

**CC(C)(C)c1cocc1Cc1ccccc1**

{"bond": "C-C", "radicals_formed": "methyl radical, [CH3] + C[C](C)c1cocc1Cc1ccccc1", "bond_dissociation_enthalpy_kcal_per_mol": 77.4}
{"bond": "C-C", "radicals_formed": "tert-butyl radical, C[C](C)C + [c]1cocc1Cc1ccccc1", "bond_dissociation_enthalpy_kcal_per_mol": 106.0}
{"bond": "C-C", "radicals_formed": "CC(C)(C)c1[c]coc1 + benzyl radical, [CH2]c1ccccc1", "bond_dissociation_enthalpy_kcal_per_mol": 96.3}
{"bond": "C-C", "radicals_formed": "[CH2]c1cocc1C(C)(C)C + phenyl radical, [c]1ccccc1", "bond_dissociation_enthalpy_kcal_per_mol": 91.5}
{"bond": "C-H", "radicals_formed": "[CH2]C(C)(C)c1cocc1Cc1ccccc1 + hydrogen atom, [H]", "bond_dissociation_enthalpy_kcal_per_mol": 101.6}
{"bond": "C-H", "radicals_formed": "CC(C)(C)c1[c]occ1Cc1ccccc1 + hydrogen atom, [H]", "bond_dissociation_enthalpy_kcal_per_mol": 118.7}
{"bond": "C-H", "radicals_formed": "CC(C)(C)c1co[c]c1Cc1ccccc1 + hydrogen atom, [H]", "bond_dissociation_enthalpy_kcal_per_mol": 119.4}
{"bond": "C-H", "radicals_formed": "CC(C)(C)c1cocc1[CH]c1ccccc1 + hydrogen atom, [H]", "bond_dissociation_enthalpy_kcal_per_mol": 82.6}
{"bond": "C-H", "radicals_formed": "CC(C)(C)c1cocc1Cc1[c]cccc1 + hydrogen atom, [H]", "bond_dissociation_enthalpy_kcal_per_mol": 112.5}
{"bond": "C-H", "radicals_formed": "CC(C)(C)c1cocc1Cc1c[c]ccc1 + hydrogen atom, [H]", "bond_dissociation_enthalpy_kcal_per_mol": 112.5}
{"bond": "C-H", "radicals_formed": "CC(C)(C)c1cocc1Cc1cc[c]cc1 + hydrogen atom, [H]", "bond_dissociation_enthalpy_kcal_per_mol": 112.9}